Calculated electron affinities of radicals (gas phase, 298.15 K, ±0.5 kcal/mol):

radical	anion	electron affinity (kcal/mol)
[CH2]C(=O)NC1CC(CO)C(=O)O1	[CH2-]C(=O)NC1CC(CO)C(=O)O1	50.0
CC(=O)[N]C1CC(CO)C(=O)O1	CC(=O)[N-]C1CC(CO)C(=O)O1	81.4
CC(=O)NC1C[C](CO)C(=O)O1	CC(=O)NC1C[C-](CO)C(=O)O1	53.3
[CH2]C(=O)NC1CC(Cl)C(=O)O1	[CH2-]C(=O)NC1CC(Cl)C(=O)O1	54.0
CC(=O)[N]C1CC(Cl)C(=O)O1	CC(=O)[N-]C1CC(Cl)C(=O)O1	84.3
CC(=O)NC1C[C](Cl)C(=O)O1	CC(=O)NC1C[C-](Cl)C(=O)O1	54.0
[CH2]C(=O)NC1CC(Cl)OC1=O	[CH2-]C(=O)NC1CC(Cl)OC1=O	47.9
CC(=O)[N]C1CC(Cl)OC1=O	CC(=O)[N-]C1CC(Cl)OC1=O	77.6
CC(=O)N[C]1CC(Cl)OC1=O	CC(=O)N[C-]1CC(Cl)OC1=O	50.6